Computed enthalpies of isomers (gas phase, 298.15 K)

**C9H12N2O (±0.5 kcal/mol)**

isomer,ΔH relative to the lowest isomer listed (kcal/mol)
NCCC(=O)Nc1ccccc1,0.0
CC(C)(C)c1cnc(C=O)cn1,18.8
NCc1cccc(CN)c1C=O,21.4
CC(=O)Nc1ccc(C2CC2)[nH]1,21.6
CN(C)c1ccc(CC=O)cn1,25.5
OCCc1nccc(C2CC2)n1,29.2
CC(C)CC(=O)c1cccnn1,35.1
CC/C(=N\O)c1ccc(N)cc1,39.4
CN(C)C[C@@H](C#N)c1ccco1,46.5
CN(C)/C=C/C=N/c1ccco1,52.3
CN(C)c1cccc(/C=N/O)c1,55.9
CC#CC/C(=N\CCC#N)OC,66.1

**CH3ClO2 (±0.2 kcal/mol)**

isomer,ΔH relative to the lowest isomer listed (kcal/mol)
OC(O)Cl,0.0
OOCCl,65.1

**C5H5F3N2O (±0.5 kcal/mol)**

isomer,ΔH relative to the lowest isomer listed (kcal/mol)
O[C@@H](c1c[nH]cn1)C(F)(F)F,0.0
Cc1oc(C(F)(F)F)nc1N,8.9
COc1nc[nH]c1C(F)(F)F,12.5
FC(F)(F)COc1cnc[nH]1,15.1
FC(F)(F)OCn1cccn1,17.7
FC(F)(F)COc1cc[nH]n1,20.7
Cn1cc(OC(F)(F)F)cn1,22.4
CCC(F)(F)c1nc(F)no1,38.7

**C5H9Cl2NO (±0.4 kcal/mol)**

isomer,ΔH relative to the lowest isomer listed (kcal/mol)
CC(=O)N[C@@H](Cl)CCCl,0.0
CC(=O)NCCC(Cl)Cl,2.7
N=C(CCCl)OCCCl,19.5